## Conformers, computed (gas phase, atoms numbered as in the SMILES, hydrogens last, from a machine-learned potential, ±0.4 kJ/mol)

### CCCCN=O

| conformer | shape | relative energy (kJ/mol) |
| --- | --- | --- |
| 1 | C1-C2-C3-C4 -179°; C2-C3-C4-N5 -68°; C3-C4-N5-O6 124° | 0.0 |
| 2 | C1-C2-C3-C4 -179°; C2-C3-C4-N5 175°; C3-C4-N5-O6 115° | 0.7 |
| 3 | C1-C2-C3-C4 -180°; C2-C3-C4-N5 -180°; C3-C4-N5-O6 1° | 0.9 |
| 4 | C1-C2-C3-C4 62°; C2-C3-C4-N5 64°; C3-C4-N5-O6 -120° | 1.8 |
| 5 | C1-C2-C3-C4 -180°; C2-C3-C4-N5 -66°; C3-C4-N5-O6 -124° | 2.6 |

### CN(C)[C@H](C[S@](C)=O)N=O

| conformer | shape | relative energy (kJ/mol) |
| --- | --- | --- |
| 1 | C1-N2-C4-C5 58°; N2-C4-C5-S6 55°; C4-C5-S6-C7 170°; N2-C4-N9-O10 -143° | 0.0 |
| 2 | C1-N2-C4-C5 -162°; N2-C4-C5-S6 140°; C4-C5-S6-C7 68°; N2-C4-N9-O10 117° | 2.1 |
| 3 | C1-N2-C4-C5 -170°; N2-C4-C5-S6 70°; C4-C5-S6-C7 -84°; N2-C4-N9-O10 -152° | 3.4 |
| 4 | C1-N2-C4-C5 57°; N2-C4-C5-S6 124°; C4-C5-S6-C7 70°; N2-C4-N9-O10 150° | 3.7 |
| 5 | C1-N2-C4-C5 -175°; N2-C4-C5-S6 166°; C4-C5-S6-C7 -76°; N2-C4-N9-O10 -109° | 7.9 |

### CN(C)[C@H](C[N+](=O)[O-])N=O

| conformer | shape | relative energy (kJ/mol) |
| --- | --- | --- |
| 1 | C1-N2-C4-C5 -160°; N2-C4-C5-N6 56°; C4-C5-N6-O7 62°; N2-C4-N9-O10 128° | 0.0 |
| 2 | C1-N2-C4-C5 59°; N2-C4-C5-N6 163°; C4-C5-N6-O7 16°; N2-C4-N9-O10 -95° | 4.0 |
| 3 | C1-N2-C4-C5 -89°; N2-C4-C5-N6 65°; C4-C5-N6-O7 67°; N2-C4-N9-O10 121° | 6.0 |
| 4 | C1-N2-C4-C5 -81°; N2-C4-C5-N6 165°; C4-C5-N6-O7 -70°; N2-C4-N9-O10 -143° | 12.2 |
| 5 | C1-N2-C4-C5 -70°; N2-C4-C5-N6 170°; C4-C5-N6-O7 111°; N2-C4-N9-O10 -147° | 14.8 |

### CN(C)[C@H](Cc1ccc(C(F)(F)F)cc1)N=O

| conformer | shape | relative energy (kJ/mol) |
| --- | --- | --- |
| 1 | C1-N2-C4-C5 -175°; N2-C4-C5-C6 167°; C4-C5-C6-C7 -82°; C8-C9-C10-F11 -85°; N2-C4-N16-O17 -113° | 0.0 |
| 2 | C1-N2-C4-C5 58°; N2-C4-C5-C6 57°; C4-C5-C6-C7 67°; C8-C9-C10-F11 -53°; N2-C4-N16-O17 -144° | 0.9 |
| 3 | C1-N2-C4-C5 -167°; N2-C4-C5-C6 65°; C4-C5-C6-C7 -88°; C8-C9-C10-F11 -35°; N2-C4-N16-O17 -124° | 1.7 |
| 4 | C1-N2-C4-C5 -157°; N2-C4-C5-C6 67°; C4-C5-C6-C7 -86°; C8-C9-C10-F11 -180°; N2-C4-N16-O17 120° | 3.0 |
| 5 | C1-N2-C4-C5 -167°; N2-C4-C5-C6 164°; C4-C5-C6-C7 -81°; C8-C9-C10-F11 -87°; N2-C4-N16-O17 104° | 3.8 |

### CN(C)C[C@H](CCl)N=O

| conformer | shape | relative energy (kJ/mol) |
| --- | --- | --- |
| 1 | C1-N2-C4-C5 -69°; N2-C4-C5-C6 -54°; C4-C5-C6-Cl7 177°; C4-C5-N8-O9 -98° | 0.0 |
| 2 | C1-N2-C4-C5 161°; N2-C4-C5-C6 -56°; C4-C5-C6-Cl7 -60°; C4-C5-N8-O9 -1° | 2.3 |
| 3 | C1-N2-C4-C5 67°; N2-C4-C5-C6 174°; C4-C5-C6-Cl7 174°; C4-C5-N8-O9 -117° | 2.9 |
| 4 | C1-N2-C4-C5 -164°; N2-C4-C5-C6 42°; C4-C5-C6-Cl7 169°; C4-C5-N8-O9 -75° | 3.3 |
| 5 | C1-N2-C4-C5 -78°; N2-C4-C5-C6 -56°; C4-C5-C6-Cl7 -53°; C4-C5-N8-O9 -79° | 5.1 |

### CN(C)C[C@H](Cl)N=O

| conformer | shape | relative energy (kJ/mol) |
| --- | --- | --- |
| 1 | C1-N2-C4-C5 80°; N2-C4-C5-Cl6 -179°; C4-C5-N7-O8 -126° | 0.0 |
| 2 | C1-N2-C4-C5 -149°; N2-C4-C5-Cl6 -170°; C4-C5-N7-O8 14° | 6.0 |
| 3 | C1-N2-C4-C5 -68°; N2-C4-C5-Cl6 -61°; C4-C5-N7-O8 -111° | 6.5 |
| 4 | C1-N2-C4-C5 -72°; N2-C4-C5-Cl6 -173°; C4-C5-N7-O8 -128° | 7.7 |
| 5 | C1-N2-C4-C5 -167°; N2-C4-C5-Cl6 -94°; C4-C5-N7-O8 -125° | 9.6 |